Computed geometry and vibrations (gas phase, Å, at the energy minimum):

**CC(C)[C@@H](O)[C@](F)(S)c1cc[nH]n1, C8H13FN2OS**

26
CC(C)[C@@H](O)[C@](F)(S)c1cc[nH]n1
C -3.103 -0.504 0.298
C -1.707 -0.645 0.901
C -1.399 -2.120 1.139
C -0.716 0.084 -0.007
O -1.107 1.436 -0.003
C 0.781 -0.054 0.352
F 1.125 -1.394 0.178
S 1.228 0.477 2.021
C 1.684 0.703 -0.585
C 3.003 0.347 -0.930
C 3.409 1.332 -1.799
N 2.370 2.187 -1.924
N 1.308 1.824 -1.193
H -3.361 0.538 0.139
H -3.152 -1.024 -0.661
H -3.844 -0.954 0.958
H -1.702 -0.111 1.855
H -2.217 -2.568 1.704
H -1.313 -2.655 0.193
H -0.477 -2.280 1.691
H -0.791 -0.346 -1.017
H -0.490 1.927 -0.561
H 0.263 -0.197 2.657
H 3.557 -0.510 -0.596
H 4.332 1.487 -2.327
H 2.318 3.020 -2.480

Frequencies (harmonic, cm-1): 11, 65, 78, 128, 144, 193, 221, 228, 249, 279, 286, 305, 328, 367, 378, 409, 430, 502, 518, 575, 592, 652, 664, 720, 778, 803, 877, 885, 935, 944, 951, 956, 983, 999, 1050, 1083, 1103, 1106, 1135, 1163, 1170, 1206, 1228, 1292, 1314, 1349, 1366, 1377, 1404, 1409, 1427, 1466, 1490, 1496, 1500, 1502, 1512, 1524, 1570, 2709, 2969, 3030, 3036, 3041, 3102, 3110, 3135, 3148, 3272, 3294, 3686, 3700
Zero-point energy: 549.7 kJ/mol
Entropy at 298.15 K (vibrations below 60 cm^-1 counted as 60): 479.4 J/(mol K)
Rotational constants (GHz): 1.231, 0.487, 0.435

**CCCOC(=O)OCc1ccc(C)cc1, C12H16O3**

31
CCCOC(=O)OCc1ccc(C)cc1
C -2.109 2.682 1.499
C -0.748 2.662 2.180
C -0.671 1.654 3.307
O -0.952 0.320 2.840
C 0.073 -0.297 2.260
O 1.192 0.137 2.145
O -0.351 -1.488 1.840
C 0.625 -2.245 1.091
C 0.675 -1.809 -0.342
C 1.681 -0.961 -0.800
C 1.709 -0.557 -2.129
C 0.733 -0.981 -3.030
C 0.752 -0.516 -4.459
C -0.271 -1.830 -2.566
C -0.300 -2.240 -1.239
H -2.337 1.712 1.059
H -2.899 2.919 2.211
H -2.136 3.427 0.706
H 0.040 2.443 1.459
H -0.524 3.642 2.606
H 0.307 1.663 3.781
H -1.443 1.839 4.051
H 0.277 -3.271 1.175
H 1.596 -2.143 1.570
H 2.435 -0.612 -0.108
H 2.500 0.098 -2.473
H 0.191 -1.193 -5.100
H 0.303 0.474 -4.548
H 1.771 -0.450 -4.837
H -1.033 -2.178 -3.252
H -1.086 -2.902 -0.896

Frequencies (harmonic, cm-1): 14, 19, 24, 49, 62, 91, 112, 136, 193, 222, 247, 269, 318, 334, 379, 409, 414, 458, 477, 530, 607, 651, 696, 725, 760, 780, 810, 832, 854, 862, 886, 896, 947, 964, 974, 988, 996, 1030, 1042, 1062, 1065, 1124, 1133, 1149, 1196, 1203, 1239, 1251, 1286, 1303, 1307, 1329, 1331, 1356, 1387, 1408, 1418, 1420, 1436, 1446, 1493, 1496, 1496, 1500, 1503, 1510, 1516, 1558, 1626, 1666, 1790, 3040, 3041, 3045, 3078, 3090, 3093, 3106, 3117, 3128, 3129, 3140, 3150, 3169, 3172, 3185, 3200
Zero-point energy: 687.5 kJ/mol
Entropy at 298.15 K (vibrations below 60 cm^-1 counted as 60): 526.5 J/(mol K)
Rotational constants (GHz): 0.948, 0.322, 0.280

**O=COCCc1cccs1, C7H8O2S**

18
O=COCCc1cccs1
O -0.729 1.989 2.620
C -0.219 2.859 1.969
O 0.532 2.684 0.879
C 0.729 1.316 0.477
C -0.468 0.798 -0.306
C -0.231 -0.605 -0.767
C -0.513 -1.766 -0.101
C -0.088 -2.928 -0.802
C 0.516 -2.628 -1.989
S 0.565 -0.938 -2.255
H -0.301 3.927 2.186
H 1.622 1.331 -0.141
H 0.902 0.702 1.358
H -1.349 0.820 0.334
H -0.651 1.460 -1.153
H -1.011 -1.781 0.858
H -0.228 -3.936 -0.445
H 0.921 -3.305 -2.721

Frequencies (harmonic, cm-1): 26, 44, 95, 99, 219, 279, 314, 344, 408, 510, 578, 618, 705, 715, 751, 766, 822, 846, 871, 917, 959, 1036, 1045, 1072, 1074, 1100, 1188, 1204, 1251, 1296, 1319, 1342, 1397, 1404, 1419, 1481, 1492, 1504, 1580, 1784, 3060, 3080, 3088, 3114, 3153, 3207, 3225, 3256
Zero-point energy: 365.2 kJ/mol
Entropy at 298.15 K (vibrations below 60 cm^-1 counted as 60): 411.5 J/(mol K)
Rotational constants (GHz): 3.174, 0.546, 0.485

**C#C[P@@H]CCO, C4H7OP**

13
C#C[P@@H]CCO
C -1.129 1.522 -1.842
C -1.032 1.280 -0.659
P -1.011 0.926 1.077
C -0.309 -0.784 1.067
C 0.736 -1.099 0.004
O 1.838 -0.214 0.027
H -1.215 1.741 -2.879
H 0.191 1.615 1.344
H -1.145 -1.479 0.969
H 0.111 -0.923 2.066
H 0.264 -1.103 -0.980
H 1.143 -2.092 0.186
H 1.558 0.609 -0.381

Frequencies (harmonic, cm-1): 47, 132, 161, 259, 282, 347, 382, 508, 623, 640, 669, 688, 694, 881, 932, 952, 1031, 1095, 1180, 1238, 1313, 1404, 1416, 1449, 1511, 2089, 2415, 3040, 3042, 3093, 3102, 3448, 3825
Zero-point energy: 262.5 kJ/mol
Entropy at 298.15 K (vibrations below 60 cm^-1 counted as 60): 358.9 J/(mol K)
Rotational constants (GHz): 3.622, 2.275, 1.668

**COc1ccc(C=O)nc1, C7H7NO2**

17
COc1ccc(C=O)nc1
C 2.016 2.137 0.795
O 2.078 0.876 0.151
C 0.911 0.217 -0.015
C -0.336 0.672 0.400
C -1.438 -0.133 0.144
C -1.254 -1.345 -0.505
C -2.398 -2.238 -0.802
O -3.544 -1.982 -0.511
N -0.052 -1.790 -0.904
C 0.998 -1.024 -0.663
H 1.642 2.038 1.815
H 3.033 2.511 0.816
H 1.383 2.830 0.239
H -0.455 1.619 0.904
H -2.436 0.160 0.437
H -2.117 -3.170 -1.317
H 1.969 -1.378 -0.983

Frequencies (harmonic, cm-1): 76, 111, 174, 186, 250, 285, 344, 378, 435, 523, 525, 600, 651, 748, 779, 849, 871, 937, 979, 1026, 1031, 1076, 1141, 1183, 1213, 1238, 1287, 1308, 1347, 1390, 1437, 1479, 1509, 1515, 1518, 1622, 1633, 1756, 2977, 3029, 3101, 3169, 3184, 3208, 3224
Zero-point energy: 342.7 kJ/mol
Entropy at 298.15 K (vibrations below 60 cm^-1 counted as 60): 384.8 J/(mol K)
Rotational constants (GHz): 4.389, 0.735, 0.632

**O=C(Cc1cccc(Cl)c1)c1ccco1, C12H9ClO2**

24
O=C(Cc1cccc(Cl)c1)c1ccco1
O -1.310 -0.483 2.506
C -0.305 -0.293 1.849
C 0.369 -1.406 1.071
C -0.103 -1.368 -0.364
C -1.403 -1.767 -0.677
C -1.858 -1.706 -1.988
C -1.029 -1.242 -3.003
C 0.259 -0.841 -2.680
Cl 1.305 -0.249 -3.928
C 0.731 -0.898 -1.375
C 0.264 1.053 1.742
C -0.166 2.254 2.222
C 0.785 3.220 1.789
C 1.721 2.534 1.081
O 1.426 1.215 1.040
H 0.078 -2.342 1.543
H 1.451 -1.297 1.112
H -2.055 -2.117 0.112
H -2.865 -2.020 -2.223
H -1.370 -1.189 -4.026
H 1.736 -0.571 -1.151
H -1.057 2.405 2.805
H 0.779 4.279 1.975
H 2.616 2.831 0.567

Frequencies (harmonic, cm-1): 17, 29, 54, 98, 144, 176, 190, 219, 243, 352, 409, 419, 442, 490, 508, 546, 605, 623, 646, 693, 698, 769, 772, 810, 854, 882, 898, 903, 907, 920, 931, 958, 996, 1016, 1028, 1064, 1103, 1113, 1122, 1172, 1185, 1200, 1227, 1261, 1302, 1304, 1333, 1337, 1423, 1464, 1480, 1513, 1515, 1617, 1624, 1644, 1735, 3076, 3138, 3185, 3200, 3204, 3217, 3264, 3276, 3290
Zero-point energy: 471.5 kJ/mol
Entropy at 298.15 K (vibrations below 60 cm^-1 counted as 60): 472.3 J/(mol K)
Rotational constants (GHz): 0.817, 0.360, 0.277